**Calculated conformers (gas phase, atoms numbered as in the SMILES, hydrogens last, ±0.1 kcal/mol)**

**Cc1cc(F)cc(B(O)OC(C)(C)C)c1**

| conformer | shape | energy above the lowest (kcal/mol) |
| --- | --- | --- |
| 1 | C6-C7-B8-O9 -178°; C7-B8-O9-H21 0°; C7-B8-O10-C11 -180°; B8-O10-C11-C12 -180° | 0.00 |
| 2 | C6-C7-B8-O9 -167°; C7-B8-O9-H21 3°; C7-B8-O10-C11 -179°; B8-O10-C11-C12 62° | 0.02 |
| 3 | C6-C7-B8-O9 -15°; C7-B8-O9-H21 -4°; C7-B8-O10-C11 178°; B8-O10-C11-C12 -62° | 0.15 |
| 4 | C6-C7-B8-O9 180°; C7-B8-O9-H21 180°; C7-B8-O10-C11 180°; B8-O10-C11-C12 62° | 1.98 |
| 5 | C6-C7-B8-O9 -72°; C7-B8-O9-H21 179°; C7-B8-O10-C11 -7°; B8-O10-C11-C12 -166° | 4.57 |

**N#C[C@](N)(CCN)[N+](=O)[O-]**

| conformer | shape | energy above the lowest (kcal/mol) |
| --- | --- | --- |
| 1 | C2-C3-N4-H11 171°; C2-C3-C5-C6 167°; C3-C5-C6-N7 48°; C5-C6-N7-H17 64°; C2-C3-N8-O9 -95° | 0.00 |
| 2 | C2-C3-N4-H11 -79°; C2-C3-C5-C6 58°; C3-C5-C6-N7 66°; C5-C6-N7-H17 -169°; C2-C3-N8-O9 114°; hydrogen bond N4-H···N7 2.09 Å | 1.54 |
| 3 | C2-C3-N4-H11 174°; C2-C3-C5-C6 -69°; C3-C5-C6-N7 66°; C5-C6-N7-H17 163°; C2-C3-N8-O9 29° | 2.38 |
| 4 | C2-C3-N4-H11 175°; C2-C3-C5-C6 58°; C3-C5-C6-N7 179°; C5-C6-N7-H17 167°; C2-C3-N8-O9 42° | 2.56 |
| 5 | C2-C3-N4-H11 54°; C2-C3-C5-C6 -176°; C3-C5-C6-N7 179°; C5-C6-N7-H17 174°; C2-C3-N8-O9 -127° | 2.66 |

**COC(=O)COC(=O)OCS**

| conformer | shape | energy above the lowest (kcal/mol) |
| --- | --- | --- |
| 1 | C1-O2-C3-O4 3°; O2-C3-C5-O6 12°; C3-C5-O6-C7 69°; C5-O6-C7-O8 4°; O6-C7-O9-C10 178° | 0.00 |
| 2 | C1-O2-C3-O4 -3°; O2-C3-C5-O6 -9°; C3-C5-O6-C7 -71°; C5-O6-C7-O8 -3°; O6-C7-O9-C10 178° | 0.10 |
| 3 | C1-O2-C3-O4 1°; O2-C3-C5-O6 177°; C3-C5-O6-C7 -72°; C5-O6-C7-O8 -6°; O6-C7-O9-C10 -178° | 1.72 |
| 4 | C1-O2-C3-O4 -1°; O2-C3-C5-O6 177°; C3-C5-O6-C7 179°; C5-O6-C7-O8 0°; O6-C7-O9-C10 178° | 1.83 |

**CN(C)[C@H](N(C/C=N/O)c1cnn(C(F)(F)Cl)c1)P(C)C**

| conformer | shape | energy above the lowest (kcal/mol) |
| --- | --- | --- |
| 1 | C1-N2-C4-N5 62°; N2-C4-N5-C6 107°; C4-N5-C6-C7 -140°; N5-C6-C7-N8 -126°; C7-N8-O9-H32 -178° | 0.00 |
| 2 | C1-N2-C4-N5 -65°; N2-C4-N5-C6 88°; C4-N5-C6-C7 126°; N5-C6-C7-N8 124°; C7-N8-O9-H32 178° | 0.44 |
| 3 | C1-N2-C4-N5 59°; N2-C4-N5-C6 -90°; C4-N5-C6-C7 127°; N5-C6-C7-N8 -130°; C7-N8-O9-H32 -179° | 0.85 |
| 4 | C1-N2-C4-N5 166°; N2-C4-N5-C6 -51°; C4-N5-C6-C7 -108°; N5-C6-C7-N8 -115°; C7-N8-O9-H32 -179° | 0.98 |
| 5 | C1-N2-C4-N5 80°; N2-C4-N5-C6 -48°; C4-N5-C6-C7 -65°; N5-C6-C7-N8 135°; C7-N8-O9-H32 179° | 3.20 |

**CN(C)[C@H](N(C/C=N\O)c1cnn(C(F)(F)Cl)c1)P(C)C**

| conformer | shape | energy above the lowest (kcal/mol) |
| --- | --- | --- |
| 1 | C1-N2-C4-N5 67°; N2-C4-N5-C6 -64°; C4-N5-C6-C7 -139°; N5-C6-C7-N8 -130°; C7-N8-O9-H32 180° | 0.00 |
| 2 | C1-N2-C4-N5 -68°; N2-C4-N5-C6 -90°; C4-N5-C6-C7 129°; N5-C6-C7-N8 175°; C7-N8-O9-H32 180° | 0.19 |
| 3 | C1-N2-C4-N5 166°; N2-C4-N5-C6 -45°; C4-N5-C6-C7 -135°; N5-C6-C7-N8 -127°; C7-N8-O9-H32 180° | 1.07 |
| 4 | C1-N2-C4-N5 168°; N2-C4-N5-C6 -48°; C4-N5-C6-C7 -138°; N5-C6-C7-N8 -172°; C7-N8-O9-H32 180° | 2.35 |
| 5 | C1-N2-C4-N5 166°; N2-C4-N5-C6 -47°; C4-N5-C6-C7 -118°; N5-C6-C7-N8 -127°; C7-N8-O9-H32 179° | 2.46 |